## Tautomers, calculated (gas phase, 298.15 K, machine-learned potential, ±0.016 eV)

tautomer A	tautomer B	ΔH (A to B) (eV)	ΔG (A to B) (eV)
O=C1CC(Cl)CN1O	OC1=CC(Cl)CN1O	0.830	0.839
O=C1CC(Cl)CN1S	OC1=CC(Cl)CN1S	0.846	0.868
O=C1CC(Cl)CN1c1ccccc1	OC1=CC(Cl)CN1c1ccccc1	1.073	1.059